Computed positions (Å), displacements from the relaxed shape (Å), forces (eV/Å, ±0.009) and work on the way back, half of force times distance (eV), a distorted molecule. Atoms in the order of the SMILES, hydrogens last

**Cc1ccc(C(=O)C(=O)C2CCC2)cc1**

atom x y z dx dy dz Fx Fy Fz work
C1 -2.46 4.43 -0.38 -0.05 -0.02 0.04 1.08 -0.05 -0.42 0.03
C2 -1.53 3.23 -0.10 -0.01 -0.05 0.01 -2.61 5.02 1.96 0.10
C3 -0.96 3.10 1.13 -0.01 -0.04 -0.03 0.76 1.10 4.12 0.09
C4 -0.11 2.09 1.47 0.00 0.01 0.02 -0.55 -1.48 -4.03 0.05
C5 0.19 1.09 0.40 0.00 -0.04 -0.07 1.98 1.72 7.18 0.29
C6 1.11 0.03 0.86 0.05 0.03 0.02 -2.90 -1.92 -6.56 0.17
O7 1.51 -0.17 1.92 0.04 0.00 -0.06 2.16 0.00 5.83 0.13
C8 1.44 -1.09 -0.20 -0.07 -0.07 0.02 2.51 4.14 -3.67 0.27
O9 1.82 -0.56 -1.32 -0.04 0.09 0.00 -1.42 -2.52 3.27 0.08
C10 1.57 -2.49 0.20 0.06 -0.05 -0.03 -1.68 1.53 0.24 0.09
C11 0.12 -3.08 0.37 0.01 0.02 0.00 -0.01 -1.01 1.18 0.01
C12 0.77 -4.39 -0.14 0.05 -0.01 0.09 -3.03 -1.22 -3.32 0.22
C13 1.85 -3.57 -0.85 -0.03 -0.04 -0.06 1.75 -0.40 3.73 0.13
C14 -0.37 1.27 -0.75 0.01 0.01 0.05 -1.71 0.35 -4.70 0.12
C15 -1.21 2.38 -1.01 0.02 0.06 0.07 0.29 -3.44 -4.93 0.27
H16 -3.00 4.27 -1.31 0.04 0.02 -0.02 -0.51 -0.25 0.00 0.01
H17 -3.12 4.76 0.42 -0.07 0.06 0.00 -0.20 -0.65 0.17 0.01
H18 -1.90 5.35 -0.60 -0.09 0.02 0.05 0.47 -0.24 0.10 0.02
H19 -1.14 3.85 1.96 0.04 -0.02 0.03 -0.11 -0.76 -1.21 0.01
H20 0.28 1.96 2.42 -0.04 0.00 -0.01 0.87 -0.14 1.84 0.03
H21 2.06 -2.45 1.18 0.00 0.08 0.01 0.24 -0.62 -0.39 0.03
H22 -0.36 -3.15 1.37 -0.03 0.00 0.01 0.52 0.32 -0.38 0.01
H23 -0.63 -2.69 -0.32 -0.02 -0.05 0.00 0.38 0.02 -0.09 0.00
H24 0.10 -4.89 -0.94 -0.01 0.05 0.00 0.87 0.30 1.47 0.00
H25 1.03 -5.15 0.59 -0.03 -0.09 0.04 0.42 0.39 0.08 0.02
H26 2.84 -3.95 -0.74 -0.05 -0.01 0.01 0.75 -0.38 -0.28 0.02
H27 1.72 -3.22 -1.81 0.04 -0.04 -0.01 -0.82 0.50 -1.97 0.02
H28 -0.19 0.61 -1.58 -0.04 0.07 -0.01 0.16 -0.21 -0.11 0.01
H29 -1.62 2.46 -2.04 0.04 0.04 0.02 0.35 -0.09 0.91 -0.01

Sum of the work: 2.24 eV. Energy above the relaxed shape: 2.20 eV